Conformers (calculated, isolated molecules, atoms numbered as in the SMILES, hydrogens last, machine-learned potential, ±0.1 kcal/mol)

**CC[C@@](O)(C#N)Cc1cccs1**

| conformer | shape | energy above the lowest (kcal/mol) |
| --- | --- | --- |
| 1 | C1-C2-C3-O4 -59°; C2-C3-O4-H18 -174°; C2-C3-C7-C8 178°; C3-C7-C8-C9 90° | 0.00 |
| 2 | C1-C2-C3-O4 -178°; C2-C3-O4-H18 -173°; C2-C3-C7-C8 174°; C3-C7-C8-C9 86° | 0.41 |
| 3 | C1-C2-C3-O4 -58°; C2-C3-O4-H18 60°; C2-C3-C7-C8 -57°; C3-C7-C8-C9 -78° | 1.38 |
| 4 | C1-C2-C3-O4 -178°; C2-C3-O4-H18 50°; C2-C3-C7-C8 54°; C3-C7-C8-C9 70° | 1.79 |
| 5 | C1-C2-C3-O4 57°; C2-C3-O4-H18 60°; C2-C3-C7-C8 -58°; C3-C7-C8-C9 -78° | 1.88 |

**CCC[C@@](O)(C#N)C(C)=O**

| conformer | shape | energy above the lowest (kcal/mol) |
| --- | --- | --- |
| 1 | C1-C2-C3-C4 178°; C2-C3-C4-O5 -56°; C3-C4-O5-H18 -127°; C3-C4-C8-C9 -57°; hydrogen bond O5-H···O10 1.94 Å | 0.00 |
| 2 | C1-C2-C3-C4 -178°; C2-C3-C4-O5 63°; C3-C4-O5-H18 -127°; C3-C4-C8-C9 -57°; hydrogen bond O5-H···O10 1.95 Å | 0.01 |
| 3 | C1-C2-C3-C4 -62°; C2-C3-C4-O5 -43°; C3-C4-O5-H18 -127°; C3-C4-C8-C9 -57°; hydrogen bond O5-H···O10 1.94 Å | 1.35 |
| 4 | C1-C2-C3-C4 76°; C2-C3-C4-O5 56°; C3-C4-O5-H18 -130°; C3-C4-C8-C9 -58°; hydrogen bond O5-H···O10 1.94 Å | 1.58 |
| 5 | C1-C2-C3-C4 -67°; C2-C3-C4-O5 72°; C3-C4-O5-H18 -127°; C3-C4-C8-C9 -61°; hydrogen bond O5-H···O10 1.96 Å | 1.87 |